**Computed heats of reaction (isolated molecules, 298.15 K, ±0.03 eV)**

| reaction | type | ΔH (eV) | ΔG (eV) |
| --- | --- | --- | --- |
| COOC(=O)CSC + OO (hydrogen peroxide) = COOC(=O)CS(C)=O + O (water) | oxidation of the sulfur atom with hydrogen peroxide | -2.232 | -2.158 |
| COOC(=O)Cc1ccc(Cl)cc1 + C (methane) = CCc1ccc(Cl)cc1 + COOC=O | exchange of groups with methane | 0.387 | 0.273 |
| COOC(=O)Cc1ccc(F)cc1 + ClCl (chlorine) = COOC(=O)Cc1ccc(F)cc1Cl + Cl (hydrogen chloride) | chlorination of the aromatic ring | -1.264 | -1.226 |
| COOC(=O)Cc1ccc(N)cc1 + [H][H] (hydrogen) = CO (methanol) + Nc1ccc(CC(=O)O)cc1 | reduction of the peroxide with hydrogen | -3.161 | -3.333 |
| COOC(=O)Cc1ccco1 + [H][H] (hydrogen) = CO (methanol) + O=C(O)Cc1ccco1 (2-carboxymethylfuran) | reduction of the peroxide with hydrogen | -3.192 | -3.361 |
| COOC(=O)Cc1ccncc1 + [H][H] (hydrogen) = CO (methanol) + O=C(O)Cc1ccncc1 | reduction of the peroxide with hydrogen | -3.168 | -3.336 |
| COOC(C)=O + ClCl (chlorine) = CC(=O)OOCCl + Cl (hydrogen chloride) | chlorination of a saturated carbon | -1.284 | -1.264 |
| C#CCC(=O)OO[N+](=O)[O-] + C (methane) = C#C (acetylene) + CCC(=O)OO[N+](=O)[O-] | exchange of groups with methane | 0.093 | 0.089 |
| C#CCCC(=O)OO[N+](=O)[O-] + C (methane) = C#CCCC + O=COO[N+](=O)[O-] | exchange of groups with methane | 0.450 | 0.371 |
| C=CCC(=O)OO[N+](=O)[O-] + BrBr (bromine) = O=C(CC(Br)CBr)OO[N+](=O)[O-] | addition of bromine to the C=C bond | -1.250 | -0.732 |
| CC#CCC(=O)OO[N+](=O)[O-] + ClCl (chlorine) = O=C(CC#CCCl)OO[N+](=O)[O-] + Cl (hydrogen chloride) | chlorination of a saturated carbon | -1.015 | -0.967 |
| CC(=O)CC(=O)OO[N+](=O)[O-] + O (water) = CC(O)(O)CC(=O)OO[N+](=O)[O-] | hydration of the carbonyl group | -0.403 | 0.133 |